Geometry and vibrations of [SiH3]/C=C\c1ccncc1, C7H9NSi, calculated (gas phase, Å, at the energy minimum):

18
[SiH3]/C=C\c1ccncc1
H -1.4560 0.1973 3.8099
H 0.8383 1.5497 -3.4517
H 1.1752 -0.9557 0.7110
H -1.2510 0.7574 -2.3876
H 0.1883 1.0784 2.2803
C -1.4610 -0.5973 -0.0604
C 0.8762 0.9997 -2.5203
C 1.0426 -0.3749 -0.1912
H -2.2613 -0.8663 -0.7434
C -1.6813 -0.6786 1.2632
C -0.2279 -0.1366 -0.7136
C 2.1562 0.1039 -0.8701
H 3.1486 -0.0776 -0.4781
Si -0.5846 -0.1174 2.6617
N 2.0949 0.7882 -2.0146
C -0.2952 0.5560 -1.9233
H 0.3585 -1.1768 3.0771
H -2.6606 -1.0493 1.5509

Harmonic vibrations (cm^-1): 46, 108, 152, 191, 232, 344, 387, 433, 493, 591, 642, 659, 682, 735, 754, 772, 830, 873, 888, 946, 961, 974, 983, 1004, 1009, 1013, 1090, 1108, 1178, 1228, 1243, 1279, 1359, 1402, 1442, 1528, 1593, 1635, 1653, 2239, 2257, 2265, 3123, 3144, 3173, 3175, 3193, 3196
Zero-point energy: 86.1 kcal/mol
Entropy at 298.15 K (vibrations below 60 cm^-1 counted as 60): 385.9 J/(mol K)
Rotational constants (GHz): 3.101, 0.840, 0.702